Calculated vibrations (gas phase, harmonic)

CCc1cn[nH]c1C(=O)N([C@@H]1CCN[C@H](S(N)(=O)=O)N1)P(C)C, C12H23N6O3PS:

Vibrational wavenumbers, cm⁻¹: 19, 24, 39, 41, 66, 80, 86, 112, 132, 145, 151, 160, 174, 186, 193, 203, 208, 221, 232, 239, 266, 280, 294, 296, 320, 347, 371, 381, 396, 426, 442, 464, 497, 506, 534, 538, 568, 591, 612, 631, 657, 669, 698, 704, 727, 738, 785, 790, 828, 833, 844, 867, 878, 881, 889, 907, 925, 933, 957, 968, 979, 983, 999, 1036, 1064, 1075, 1095, 1098, 1116, 1129, 1154, 1161, 1166, 1196, 1210, 1213, 1242, 1257, 1268, 1304, 1307, 1325, 1326, 1338, 1343, 1354, 1364, 1380, 1390, 1393, 1408, 1420, 1430, 1449, 1455, 1460, 1467, 1473, 1480, 1487, 1487, 1502, 1502, 1508, 1508, 1518, 1592, 1600, 1681, 3028, 3031, 3037, 3041, 3042, 3044, 3047, 3049, 3103, 3104, 3116, 3119, 3122, 3129, 3132, 3137, 3143, 3246, 3471, 3481, 3529, 3592, 3645
Zero-point energy: 237.3 kcal/mol
Entropy at 298.15 K (vibrations below 60 cm^-1 counted as 60): 683.5 J/(mol K)
Rotational constants (GHz): 0.341, 0.139, 0.118

CC[C@@H](Cl)[N+](=O)[O-], C3H6ClNO2:

Vibrational wavenumbers, cm⁻¹: 44, 108, 188, 221, 230, 311, 382, 483, 656, 714, 816, 848, 910, 949, 1059, 1117, 1156, 1274, 1284, 1334, 1377, 1396, 1429, 1486, 1508, 1515, 1628, 3047, 3072, 3113, 3132, 3136, 3159
Zero-point energy: 61.6 kcal/mol
Entropy at 298.15 K (vibrations below 60 cm^-1 counted as 60): 364.8 J/(mol K)
Rotational constants (GHz): 2.549, 1.944, 1.363

C=C/C(=C/N)[C@@H]1Sc2nn(C#N)nc2C[C@@H]1O, C10H11N5OS:

Vibrational wavenumbers, cm⁻¹: 28, 50, 83, 105, 129, 132, 163, 179, 204, 227, 254, 282, 307, 316, 333, 362, 385, 460, 472, 488, 500, 546, 560, 570, 589, 598, 611, 696, 703, 736, 739, 774, 790, 880, 889, 916, 930, 940, 965, 1011, 1041, 1048, 1115, 1149, 1170, 1172, 1223, 1231, 1246, 1257, 1285, 1326, 1339, 1362, 1363, 1371, 1396, 1418, 1438, 1468, 1469, 1476, 1574, 1648, 1667, 1702, 2314, 3010, 3057, 3093, 3121, 3145, 3160, 3178, 3245, 3510, 3657, 3765
Zero-point energy: 133.1 kcal/mol
Entropy at 298.15 K (vibrations below 60 cm^-1 counted as 60): 521.3 J/(mol K)
Rotational constants (GHz): 0.999, 0.242, 0.234

C=C/C(=C\N)[C@@H]1Sc2nn(C#N)nc2C[C@H]1O, C10H11N5OS:

Vibrational wavenumbers, cm⁻¹: 28, 46, 82, 104, 126, 135, 148, 188, 204, 228, 236, 272, 302, 320, 349, 352, 382, 401, 454, 460, 474, 481, 507, 538, 571, 593, 612, 640, 693, 702, 725, 753, 829, 845, 893, 912, 914, 937, 963, 1003, 1039, 1088, 1107, 1123, 1167, 1193, 1226, 1228, 1252, 1268, 1292, 1329, 1339, 1344, 1348, 1387, 1392, 1399, 1426, 1464, 1471, 1474, 1569, 1649, 1660, 1714, 2313, 3048, 3058, 3099, 3120, 3151, 3158, 3196, 3245, 3597, 3704, 3762
Zero-point energy: 132.7 kcal/mol
Entropy at 298.15 K (vibrations below 60 cm^-1 counted as 60): 526.4 J/(mol K)
Rotational constants (GHz): 0.789, 0.285, 0.254

COc1nc(C)cc(OCN)n1, C7H11N3O2:

Vibrational wavenumbers, cm⁻¹: 62, 92, 108, 124, 176, 186, 199, 230, 235, 258, 323, 402, 428, 504, 529, 571, 604, 616, 700, 729, 807, 820, 845, 899, 933, 982, 1003, 1032, 1048, 1065, 1149, 1174, 1187, 1192, 1226, 1278, 1295, 1385, 1403, 1407, 1414, 1461, 1477, 1484, 1496, 1498, 1507, 1511, 1519, 1620, 1647, 1669, 3051, 3059, 3107, 3123, 3139, 3145, 3170, 3170, 3230, 3538, 3633
Zero-point energy: 118.5 kcal/mol
Entropy at 298.15 K (vibrations below 60 cm^-1 counted as 60): 446.9 J/(mol K)
Rotational constants (GHz): 1.303, 0.709, 0.477

CC(C)(C)[C@@H]1C(=O)OC[C@@H]1O, C8H14O3:

Vibrational wavenumbers, cm⁻¹: 86, 94, 175, 181, 204, 238, 264, 286, 302, 314, 317, 348, 388, 404, 433, 538, 548, 618, 715, 775, 813, 856, 891, 949, 952, 960, 967, 1011, 1022, 1057, 1065, 1088, 1138, 1172, 1221, 1227, 1243, 1278, 1286, 1304, 1341, 1357, 1392, 1400, 1401, 1430, 1441, 1488, 1500, 1502, 1516, 1518, 1519, 1535, 1844, 2996, 3024, 3028, 3042, 3060, 3096, 3101, 3112, 3117, 3125, 3133, 3137, 3147, 3810
Zero-point energy: 135.6 kcal/mol
Entropy at 298.15 K (vibrations below 60 cm^-1 counted as 60): 426.9 J/(mol K)
Rotational constants (GHz): 1.559, 1.037, 0.790